# Calculated conformers of CCO[C@@H]1N[C@@H]([C@](CO/C=N/O)(CC(C)C)OC)Oc2nn[nH]c21 (isolated molecules, atoms numbered as in the SMILES, hydrogens last, machine-learned potential, ±0.1 kcal/mol)

conformer  shape                                                                                       energy above the lowest (kcal/mol)
1          C1-C2-O3-C4 -178°; C2-O3-C4-N5 -67°; N5-C6-C7-C8 67°; C6-C7-C8-O9 -72°; C7-C8-O9-C10 -175°  0.00
2          C1-C2-O3-C4 -79°; C2-O3-C4-N5 -67°; N5-C6-C7-C8 -177°; C6-C7-C8-O9 46°; C7-C8-O9-C10 -178°  2.84
3          C1-C2-O3-C4 89°; C2-O3-C4-N5 -78°; N5-C6-C7-C8 -165°; C6-C7-C8-O9 48°; C7-C8-O9-C10 -180°   4.62
4          C1-C2-O3-C4 177°; C2-O3-C4-N5 56°; N5-C6-C7-C8 -67°; C6-C7-C8-O9 76°; C7-C8-O9-C10 -177°    6.06
5          C1-C2-O3-C4 -80°; C2-O3-C4-N5 -68°; N5-C6-C7-C8 177°; C6-C7-C8-O9 49°; C7-C8-O9-C10 -177°   6.85